**Tautomeric equilibria (computed, isolated molecules, 298.15 K, ±0.018 eV)**

tautomer A,tautomer B,ΔH (A to B) (eV),ΔG (A to B) (eV),B at equilibrium (%)
CC1(CN=O)CCC1S,CC1(C=NO)CCC1S,-0.690,-0.682,>99
OC(=C1CC1)C(F)(F)F,O=C(C1CC1)C(F)(F)F,-0.863,-0.859,>99
C#CC(CCC#N)N=O,C#CC(CCC#N)=NO,-0.811,-0.815,>99